Enthalpies of homolysis of OC(=Cc1ccc(Cl)cc1)CC1CC1, calculated (isolated molecules, 298.15 K, from a machine-learned potential, ±2 kJ/mol)

bond: radicals formed | enthalpy of homolysis (kJ/mol)
C-C: [CH]=C(O)CC1CC1 + Clc1cc[c]cc1 | 498
C-H: OC(=Cc1c[c]c(Cl)cc1)CC1CC1 + hydrogen atom ([H]) | 478
C-H: OC(=Cc1[c]cc(Cl)cc1)CC1CC1 + hydrogen atom ([H]) | 456
C-H: OC(=Cc1ccc(Cl)cc1)CC1[CH]C1 + hydrogen atom ([H]) | 456
C-O: hydroxyl radical ([OH]) + Clc1ccc(C=[C]CC2CC2)cc1 | 456
C-H: OC(=Cc1ccc(Cl)cc1)C[C]1CC1 + hydrogen atom ([H]) | 447
C-H: OC(=[C]c1ccc(Cl)cc1)CC1CC1 + hydrogen atom ([H]) | 439
C-C: O[C]=Cc1ccc(Cl)cc1 + [CH2]C1CC1 | 416
C-Cl: OC(=Cc1cc[c]cc1)CC1CC1 + chlorine atom ([Cl]) | 407
C-H: OC([CH]C1CC1)=Cc1ccc(Cl)cc1 + hydrogen atom ([H]) | 350
C-C: [CH2]C(O)=Cc1ccc(Cl)cc1 + [CH]1CC1 | 343
O-H: [O]C(=Cc1ccc(Cl)cc1)CC1CC1 + hydrogen atom ([H]) | 320